# Geometry (computed, gas phase, Å, at the energy minimum)

33
C15H16NP
N -1.27 -5.56 -5.71
H 2.31 2.77 5.85
H -3.18 -2.71 -5.11
C 0.12 -0.03 -0.50
C 2.30 2.16 4.94
C -2.24 -0.53 -1.15
H 1.89 1.19 5.19
H 3.35 4.11 3.07
H -3.27 -0.22 -1.05
C -1.06 -2.63 -1.88
C -2.00 -1.62 -2.10
P 1.25 2.98 3.68
H -0.50 -2.64 -0.96
C -2.59 -2.68 -4.20
C 0.71 1.38 1.47
H 1.92 4.97 2.46
C -1.63 -3.67 -3.97
H -0.15 -4.43 -2.62
C -2.78 -1.68 -3.27
C 1.66 1.94 2.25
H -1.69 0.89 0.26
H 3.33 2.04 4.60
H -3.52 -0.92 -3.45
C -0.87 -3.65 -2.80
C -1.43 -4.72 -4.93
C 2.33 4.42 3.30
C 1.02 0.55 0.32
H 2.35 5.08 4.17
H 2.71 1.76 2.01
H -0.33 1.56 1.72
C -1.32 0.13 -0.42
H 0.50 -0.63 -1.32
H 2.07 0.39 0.13
SMILES: CP(C)/C=C/C=C\C=C/c1ccc(C#N)cc1

33
C15H16NP
H -2.78 -2.23 5.07
C -0.39 0.90 -2.42
C -0.64 0.28 -1.25
H -0.40 -0.69 1.32
C -1.35 -1.20 1.32
P -0.64 -1.99 3.87
C 2.95 2.66 -2.19
C -1.71 -1.89 2.41
C -1.88 -1.62 5.18
H -0.12 -4.06 5.02
C 0.98 2.11 -4.07
H 0.21 1.90 -4.80
H -1.13 0.82 -3.21
H 0.02 -4.25 3.28
C 2.10 2.83 -4.45
H 0.09 0.33 -0.45
H 2.22 3.17 -5.47
C 4.26 3.84 -3.89
H -2.67 -2.41 2.42
N 5.21 4.44 -4.19
H -1.58 -4.26 4.04
H -2.57 -0.48 -1.83
C -0.59 -3.82 4.07
H -1.44 -1.81 6.15
C -1.86 -0.46 -1.01
C 3.09 3.10 -3.51
H 3.71 2.89 -1.46
C -2.18 -1.12 0.13
H -2.16 -0.57 5.13
H 1.72 1.63 -0.80
C 0.82 1.66 -2.76
C 1.82 1.95 -1.82
H -3.13 -1.64 0.16
SMILES: CP(C)/C=C/C=C\C=C\c1ccc(C#N)cc1